Computed deprotonation enthalpies (isolated molecules, 298.15 K, ±2 kJ/mol):

N#CN1CC(Cc2ccccc2)CC1=O:

ion formed,atom,deprotonation enthalpy (kJ/mol)
N#CN1CC(Cc2ccccc2)[CH-]C1=O,C,1473

CS(=O)(=O)C1CCCCC1C(F)(F)F:

ion formed,atom,deprotonation enthalpy (kJ/mol)
CS(=O)(=O)[C-]1CCCCC1C(F)(F)F,C,1491
[CH2-]S(=O)(=O)C1CCCCC1C(F)(F)F,C,1515